Enthalpies of homolysis (calculated, isolated molecules, 298.15 K, ±0.5 kcal/mol)

CCCC(N)CS

bond,radicals formed,enthalpy of homolysis (kcal/mol)
C-C,[CH3] (methyl radical) + [CH2]CC(N)CS,88.7
C-C,[CH2]C (ethyl radical) + [CH2]C(N)CS,88.7
C-C,[CH2]CC + N[CH]CS,81.1
C-N,CCC[CH]CS + [NH2] (amino radical),85.7
C-C,CCC[CH]N + [CH2]S,77.8
C-S,[CH2]C(N)CCC + [SH] (sulfanyl radical),76.2
C-H,[CH2]CCC(N)CS + [H] (hydrogen atom),101.9
C-H,C[CH]CC(N)CS + [H] (hydrogen atom),97.9
C-H,CC[CH]C(N)CS + [H] (hydrogen atom),99.6
C-H,CCC[C](N)CS + [H] (hydrogen atom),90.7
N-H,CCCC([NH])CS + [H] (hydrogen atom),100.9
C-H,CCCC(N)[CH]S + [H] (hydrogen atom),94.2
S-H,CCCC(N)C[S] + [H] (hydrogen atom),86.7

CCCC(N)CSC

bond,radicals formed,enthalpy of homolysis (kcal/mol)
C-C,[CH3] (methyl radical) + [CH2]CC(N)CSC,88.6
C-C,[CH2]C (ethyl radical) + [CH2]C(N)CSC,88.3
C-C,[CH2]CC + CSC[CH]N,80.4
C-N,CCC[CH]CSC + [NH2] (amino radical),85.4
C-C,CCC[CH]N + [CH2]SC,76.1
C-S,[CH2]C(N)CCC + C[S],74.3
C-S,CCCC(N)C[S] + [CH3] (methyl radical),73.0
C-H,[CH2]CCC(N)CSC + [H] (hydrogen atom),100.9
C-H,C[CH]CC(N)CSC + [H] (hydrogen atom),97.9
C-H,CC[CH]C(N)CSC + [H] (hydrogen atom),99.5
C-H,CCC[C](N)CSC + [H] (hydrogen atom),90.0
N-H,CCCC([NH])CSC + [H] (hydrogen atom),100.2
C-H,CCCC(N)[CH]SC + [H] (hydrogen atom),94.0
C-H,[CH2]SCC(N)CCC + [H] (hydrogen atom),94.0

CN(C)CC(N)CBr

bond,radicals formed,enthalpy of homolysis (kcal/mol)
C-N,[CH3] (methyl radical) + C[N]CC(N)CBr,77.6
C-N,C[N]C + [CH2]C(N)CBr,80.9
C-C,[CH2]N(C)C + N[CH]CBr,70.0
C-N,CN(C)C[CH]CBr + [NH2] (amino radical),84.0
C-C,CN(C)C[CH]N + [CH2]Br,82.6
C-Br,[CH2]C(N)CN(C)C + [Br] (bromine atom),72.2
C-H,[CH2]N(C)CC(N)CBr + [H] (hydrogen atom),93.0
C-H,CN(C)[CH]C(N)CBr + [H] (hydrogen atom),93.5
C-H,CN(C)C[C](N)CBr + [H] (hydrogen atom),82.4
N-H,CN(C)CC([NH])CBr + [H] (hydrogen atom),101.3
C-H,CN(C)CC(N)[CH]Br + [H] (hydrogen atom),99.4

CN(C)CC(N)CC(C)(C)C

bond,radicals formed,enthalpy of homolysis (kcal/mol)
C-N,[CH3] (methyl radical) + C[N]CC(N)CC(C)(C)C,77.4
C-N,C[N]C + [CH2]C(N)CC(C)(C)C,80.2
C-C,[CH2]N(C)C + CC(C)(C)C[CH]N,73.1
C-N,CN(C)C[CH]CC(C)(C)C + [NH2] (amino radical),84.3
C-C,CN(C)C[CH]N + [CH2]C(C)(C)C,79.1
C-C,[CH2]C(N)CN(C)C + C[C](C)C (tert-butyl radical),84.3
C-C,C[C](C)CC(N)CN(C)C + [CH3] (methyl radical),84.7
C-H,[CH2]N(C)CC(N)CC(C)(C)C + [H] (hydrogen atom),93.0
C-H,CN(C)[CH]C(N)CC(C)(C)C + [H] (hydrogen atom),92.8
C-H,CN(C)C[C](N)CC(C)(C)C + [H] (hydrogen atom),87.1
N-H,CN(C)CC([NH])CC(C)(C)C + [H] (hydrogen atom),100.0
C-H,CN(C)CC(N)[CH]C(C)(C)C + [H] (hydrogen atom),97.8
C-H,[CH2]C(C)(C)CC(N)CN(C)C + [H] (hydrogen atom),101.8